Computed reaction enthalpies from bond strengths (gas phase, 298.15 K, bond dissociation enthalpies in kcal/mol, ±0.5 kcal/mol):

CC(=O)OCC(C)C=O + chloromethane (CCl) -> methyl acetate (COC(C)=O) + CC(C=O)CCl
Broken: O-C in CC(=O)OCC(C)C=O 88.8, C-Cl in chloromethane (CCl) 83.6
Formed: O-C in methyl acetate (COC(C)=O) 87.2, C-Cl in CC(C=O)CCl 84.5
ΔH = 172.4 - 171.7 = 0.7 kcal/mol

C=CCC=N + hydrogen chloride (Cl) -> C=CCC(=N)Cl + hydrogen ([H][H])
Broken: C-H in C=CCC=N 96.2, Cl-H in hydrogen chloride (Cl) 103.0
Formed: C-Cl in C=CCC(=N)Cl 86.9, H-H in hydrogen ([H][H]) 104.1
ΔH = 199.2 - 191.0 = 8.2 kcal/mol

CC(C)(C)C=CCO + hydrogen chloride (Cl) -> CC(C)(C=CCO)CCl + hydrogen ([H][H])
Broken: C-H in CC(C)(C)C=CCO 102.4, Cl-H in hydrogen chloride (Cl) 103.0
Formed: C-Cl in CC(C)(C=CCO)CCl 85.7, H-H in hydrogen ([H][H]) 104.1
ΔH = 205.4 - 189.8 = 15.6 kcal/mol